**Proton affinities (computed, gas phase, 298.15 K, ±0.02 eV)**

CC(=O)CC=C=CCN

ion formed: atom, proton affinity (eV)
CC(=O)CC=C=CC[NH3+]: N, 10.232

O=C(O)c1ccc2nc(Br)[nH]c2c1

O=C(O)c1ccc2[nH+]c(Br)[nH]c2c1: N, 9.513
OC(=[OH+])c1ccc2nc(Br)[nH]c2c1: O, 8.701

CC(=O)NCS(C)=O

CC(=O)NCS(C)=[OH+]: O, 9.536
CC(=[OH+])NCS(C)=O: O, 9.448

O=CC1CC(F)OC1=O

O=CC1CC(F)OC1=[OH+]: O, 8.294

COc1cncc(Cc2cc(O)cc3cccc(S(C)(=O)=O)c23)c1

COc1c[nH+]cc(Cc2cc(O)cc3cccc(S(C)(=O)=O)c23)c1: N, 10.326
COc1cncc(Cc2cc(O)cc3cccc(S(C)(=O)=[OH+])c23)c1: O, 8.985
C[OH+]c1cncc(Cc2cc(O)cc3cccc(S(C)(=O)=O)c23)c1: O, 8.916
COc1cncc(Cc2cc([OH2+])cc3cccc(S(C)(=O)=O)c23)c1: O, 7.764

N#Cc1ccc(CCCN)cc1

N#Cc1ccc(CCC[NH3+])cc1: N, 9.518
[NH+]#Cc1ccc(CCCN)cc1: N, 8.659

CS(=O)(=O)OCC(=O)NCCN

CS(=O)(=O)OCC(=O)NCC[NH3+]: N, 10.230
CS(=O)(=O)OCC(=[OH+])NCCN: O, 9.501